Enthalpies of isomers of C7H12O2S (computed, isolated molecules, 298.15 K, ±0.2 kcal/mol)

{"isomer": "CCCOC(=O)/C=C/SC", "enthalpy_above_the_lowest_of_these_kcal_per_mol": 0.0}
{"isomer": "CCCOC(=O)/C=C\\SC", "enthalpy_above_the_lowest_of_these_kcal_per_mol": 1.7}